**Calculated reaction thermochemistry (isolated molecules, 298.15 K, ±3 kJ/mol)**

reaction,type,ΔH (kJ/mol),Gibbs energy of reaction (kJ/mol)
COC(O)C(=O)OCBr + O (water) -> COC(O)C(=O)O + OCBr,hydrolysis of the C(=O)-O bond,-2,-9
COC(O)C(=O)OCBr + ClCl (chlorine) -> O=C(OCBr)C(O)OCCl + Cl (hydrogen chloride),chlorination of a saturated carbon,-126,-124
COC(O)C(=O)OCBr + ClCl (chlorine) -> COC(O)C(=O)OC(Cl)Br + Cl (hydrogen chloride),chlorination of a saturated carbon,-105,-104
COC(O)C(=O)OCBr + Cl (hydrogen chloride) -> COC(O)C(=O)OCCl + Br (hydrogen bromide),exchange of bromine for chlorine,2,0
COC(O)C(=O)OCBr + N (ammonia) -> COC(O)C(=O)OCN + Br (hydrogen bromide),exchange of bromine for amino,-19,-19
COC(O)C(=O)OCBr + C (methane) -> COC(C)O + O=COCBr,exchange of groups with methane,22,11
COC(O)C(=O)OCBr + C (methane) -> CC(=O)OCBr + COCO,exchange of groups with methane,13,-2
COC(O)C(=O)OCBr -> COC(=O)C(=O)OCBr + [H][H] (hydrogen),loss of hydrogen from the alcohol,34,-3
COC(O)C(=O)OCC#N + C (methane) -> CC#N (acetonitrile) + COC(=O)C(O)OC,exchange of groups with methane,-16,-22
COC(O)C(=O)OCC#N -> COC(=O)C(=O)OCC#N + [H][H] (hydrogen),loss of hydrogen from the alcohol,38,2
COC(O)C(=O)OCC#N + ClCl (chlorine) -> COC(O)(Cl)C(=O)OCC#N + Cl (hydrogen chloride),chlorination of a saturated carbon,-128,-125
COC(O)C(=O)OCC#N + ClCl (chlorine) -> COC(O)C(=O)OC(Cl)C#N + Cl (hydrogen chloride),chlorination of a saturated carbon,-99,-96
COC(O)C(=O)OCC#N + C (methane) -> C#N (hydrogen cyanide) + CCOC(=O)C(O)OC,exchange of groups with methane,5,3
COC(O)C(=O)OCC#N + O (water) -> COC(O)C(=O)O + N#CCO,hydrolysis of the C(=O)-O bond,8,2
COC(O)C(=O)OCC#N + O (water) -> COC(O)C(=O)OCC(N)=O,addition of water to the C≡N bond,-103,-53